Relaxed molecules: computed positions (pm); atoms in the order of the SMILES, hydrogens last

Positions:
C1 -21.9 -74.9 151.5
N2 48.6 -12.8 41.0
C3 151.3 82.8 74.4
S4 88.4 248.5 116.4
C5 -2.9 -6.1 -84.2
O6 43.7 67.8 -170.2
C7 -121.8 -94.3 -119.1
O8 -152.6 -79.9 -254.5
H9 -83.5 -156.8 116.2
H10 51.0 -115.2 221.7
H11 -84.8 -2.5 203.9
H12 204.7 47.7 162.2
H13 219.8 91.7 -9.1
H14 56.4 280.1 -9.7
H15 -98.3 -198.7 -96.7
H16 -207.0 -65.1 -56.9
H17 -91.4 -12.4 -287.2

Bonds of each atom but hydrogen, with their lengths:
C1: N2 145.0, H9 108.4, H10 108.9, H11 109.3
N2: C1 145.0, C3 144.2, C5 135.5
C3: N2 144.2, S4 182.1, H12 108.6, H13 108.4
S4: C3 182.1, H14 133.9
C5: N2 135.5, O6 122.6, C7 152.1
O6: C5 122.6
C7: C5 152.1, O8 139.6, H15 109.3, H16 109.5
O8: C7 139.6, H17 96.8

Double bond: C5=O6

SMILES: CN(CS)C(=O)CO

Positions:
C1 -13.3 294.8 -171.7
C2 119.6 294.9 -97.6
C3 165.6 154.6 -59.9
N4 74.7 88.9 31.8
C5 -9.5 -8.5 -7.3
O6 -19.2 -51.7 -120.7
C7 -103.9 -57.4 104.1
N8 -49.8 -37.9 234.9
O9 -146.4 -191.2 73.1
C10 -47.2 -281.7 62.3
C11 -97.1 -410.7 5.8
O12 66.8 -258.5 94.1
H13 -6.4 236.6 -263.5
H14 -44.1 396.1 -197.2
H15 -91.7 250.3 -110.7
H16 112.1 355.6 -7.1
H17 197.1 340.4 -159.6
H18 264.5 158.0 -14.1
H19 171.3 91.7 -148.6
H20 73.6 112.6 129.5
H21 -195.7 0.3 95.1
H22 -120.0 -52.7 305.8
H23 27.1 -101.7 250.1
H24 -23.8 -488.8 23.0
H25 -111.3 -396.9 -101.3
H26 -193.0 -437.1 49.4

Bonds of each atom but hydrogen, with their lengths:
C1: C2 152.2, H13 108.9, H14 108.9, H15 108.8
C2: C1 152.2, C3 152.4, H16 109.2, H17 109.2
C3: C2 152.4, N4 144.9, H18 109.0, H19 108.9
N4: C3 144.9, C5 134.6, H20 100.5
C5: N4 134.6, O6 121.7, C7 154.0
O6: C5 121.7
C7: C5 154.0, N8 142.9, O9 143.8, H21 108.8
N8: C7 142.9, H22 100.9, H23 101.1
O9: C7 143.8, C10 134.7
C10: O9 134.7, C11 149.4, O12 120.6
C11: C10 149.4, H24 108.5, H25 108.9, H26 108.6
O12: C10 120.6

Double bonds: C5=O6, C10=O12

SMILES: CCCNC(=O)[C@H](N)OC(C)=O

Positions:
C1 73.8 -240.9 -175.5
C2 109.6 -136.7 -69.6
C3 188.9 -200.7 44.1
C4 -14.8 -73.1 -15.8
C5 -50.6 54.4 -28.6
O6 29.5 136.0 -111.4
C7 89.3 242.8 -56.3
F8 147.0 214.5 60.7
F9 183.1 284.4 -140.1
F10 6.0 345.0 -35.4
C11 -170.9 120.0 25.8
C12 -246.4 59.4 140.5
C13 -167.0 184.7 162.3
H14 19.5 -195.6 -258.3
H15 163.9 -287.9 -214.8
H16 11.0 -319.1 -132.5
H17 170.8 -59.4 -116.1
H18 218.1 -126.6 118.5
H19 279.3 -248.1 5.7
H20 129.4 -277.4 94.0
H21 -83.2 -137.5 38.3
H22 -229.8 172.3 -48.3
H23 -353.9 66.8 137.4
H24 -208.2 -31.6 184.0
H25 -219.6 278.1 174.2
H26 -74.7 175.9 217.7

Bonds of each atom but hydrogen, with their lengths:
C1: C2 152.8, H14 108.9, H15 109.0, H16 109.1
C2: C1 152.8, C3 152.7, C4 149.7, H17 109.0
C3: C2 152.7, H18 109.0, H19 109.1, H20 109.1
C4: C2 149.7, C5 133.0, H21 108.4
C5: C4 133.0, O6 141.2, C11 147.4
O6: C5 141.2, C7 134.2
C7: O6 134.2, F8 133.5, F9 132.5, F10 133.5
F8: C7 133.5
F9: C7 132.5
F10: C7 133.5
C11: C5 147.4, C12 150.1, C13 151.1, H22 108.1
C12: C11 150.1, C13 149.9, H23 107.8, H24 107.9
C13: C11 151.1, C12 149.9, H25 107.9, H26 108.0

Double bond: C4=C5

SMILES: CC(C)/C=C(\OC(F)(F)F)C1CC1

Positions:
N1 -209.1 63.2 -144.6
C2 -137.1 30.9 -60.3
C3 -44.2 -9.8 46.3
F4 -60.7 74.1 154.2
C5 100.7 -1.0 2.1
Cl6 131.1 -119.8 -125.6
H7 -68.3 -111.4 77.5
H8 123.1 98.0 -36.3
H9 164.7 -24.1 86.7

Bonds of each atom but hydrogen, with their lengths:
N1: C2 115.5
C2: N1 115.5, C3 147.1
C3: C2 147.1, F4 137.7, C5 151.7, H7 109.0
F4: C3 137.7
C5: C3 151.7, Cl6 177.0, H8 108.5, H9 108.6
Cl6: C5 177.0

Triple bond: N1#C2

SMILES: N#C[C@H](F)CCl